Computed conformers (gas phase, atoms numbered as in the SMILES, hydrogens last, ±0.1 kcal/mol)

**CCc1ccccc1C#CCC(=O)Nc1nnn[nH]1**

| conformer | shape | ΔE (kcal/mol) |
| --- | --- | --- |
| 1 | C1-C2-C3-C4 -98°; C10-C11-C12-O13 -176°; C11-C12-N14-C15 -180°; C12-N14-C15-N16 179°; hydrogen bond N19-H···O13 2.13 Å | 0.00 |
| 2 | C1-C2-C3-C4 96°; C10-C11-C12-O13 178°; C11-C12-N14-C15 179°; C12-N14-C15-N16 -179°; hydrogen bond N19-H···O13 2.14 Å | 0.17 |
| 3 | C1-C2-C3-C4 96°; C10-C11-C12-O13 180°; C11-C12-N14-C15 180°; C12-N14-C15-N16 -180°; hydrogen bond N19-H···O13 2.14 Å | 0.21 |
| 4 | C1-C2-C3-C4 -1°; C10-C11-C12-O13 -179°; C11-C12-N14-C15 180°; C12-N14-C15-N16 -179°; hydrogen bond N19-H···O13 2.13 Å | 0.90 |
| 5 | C1-C2-C3-C4 -1°; C10-C11-C12-O13 178°; C11-C12-N14-C15 180°; C12-N14-C15-N16 -179°; hydrogen bond N19-H···O13 2.13 Å | 0.93 |

**CCc1ccccc1C(=O)Oc1noc(N)n1**

| conformer | shape | ΔE (kcal/mol) |
| --- | --- | --- |
| 1 | C1-C2-C3-C4 91°; C7-C8-C9-O10 -162°; C8-C9-O11-C12 -174°; C9-O11-C12-N13 -107°; O14-C15-N16-H27 163° | 0.00 |
| 2 | C1-C2-C3-C4 101°; C7-C8-C9-O10 172°; C8-C9-O11-C12 -175°; C9-O11-C12-N13 -110°; O14-C15-N16-H27 -164° | 0.35 |
| 3 | C1-C2-C3-C4 -5°; C7-C8-C9-O10 -166°; C8-C9-O11-C12 -172°; C9-O11-C12-N13 -107°; O14-C15-N16-H27 163° | 1.05 |
| 4 | C1-C2-C3-C4 85°; C7-C8-C9-O10 29°; C8-C9-O11-C12 -173°; C9-O11-C12-N13 -108°; O14-C15-N16-H27 23° | 1.21 |

**CCc1ccccc1CCc1nnc(N(C)C)s1**

| conformer | shape | ΔE (kcal/mol) |
| --- | --- | --- |
| 1 | C1-C2-C3-C4 94°; C7-C8-C9-C10 77°; C8-C9-C10-C11 63°; C9-C10-C11-N12 87°; N13-C14-N15-C16 -158° | 0.00 |
| 2 | C1-C2-C3-C4 96°; C7-C8-C9-C10 76°; C8-C9-C10-C11 63°; C9-C10-C11-N12 92°; N13-C14-N15-C16 16° | 0.05 |
| 3 | C1-C2-C3-C4 -11°; C7-C8-C9-C10 78°; C8-C9-C10-C11 64°; C9-C10-C11-N12 92°; N13-C14-N15-C16 157° | 0.57 |
| 4 | C1-C2-C3-C4 -91°; C7-C8-C9-C10 -91°; C8-C9-C10-C11 -175°; C9-C10-C11-N12 106°; N13-C14-N15-C16 -157° | 1.20 |

**CCc1ccccc1NO**

| conformer | shape | ΔE (kcal/mol) |
| --- | --- | --- |
| 1 | C1-C2-C3-C4 102°; C7-C8-N9-O10 26°; C8-N9-O10-H21 -122° | 0.00 |
| 2 | C1-C2-C3-C4 -4°; C7-C8-N9-O10 -21°; C8-N9-O10-H21 121° | 0.26 |
| 3 | C1-C2-C3-C4 109°; C7-C8-N9-O10 119°; C8-N9-O10-H21 128° | 1.66 |
| 4 | C1-C2-C3-C4 103°; C7-C8-N9-O10 26°; C8-N9-O10-H21 50° | 2.16 |
| 5 | C1-C2-C3-C4 4°; C7-C8-N9-O10 22°; C8-N9-O10-H21 51° | 2.53 |

**CCc1ccccc1OCc1nncc2ncc3cnccc3c12**

| conformer | shape | ΔE (kcal/mol) |
| --- | --- | --- |
| 1 | C1-C2-C3-C4 94°; C7-C8-O9-C10 -2°; C8-O9-C10-C11 -77°; O9-C10-C11-N12 120° | 0.00 |
| 2 | C1-C2-C3-C4 101°; C7-C8-O9-C10 9°; C8-O9-C10-C11 69°; O9-C10-C11-N12 -123° | 0.20 |
| 3 | C1-C2-C3-C4 -102°; C7-C8-O9-C10 -12°; C8-O9-C10-C11 -170°; O9-C10-C11-N12 -116° | 0.26 |
| 4 | C1-C2-C3-C4 102°; C7-C8-O9-C10 14°; C8-O9-C10-C11 167°; O9-C10-C11-N12 119° | 0.28 |
| 5 | C1-C2-C3-C4 -101°; C7-C8-O9-C10 -4°; C8-O9-C10-C11 -180°; O9-C10-C11-N12 112° | 0.35 |

**CCc1cccnc1C(=O)Nc1ccccc1**

| conformer | shape | ΔE (kcal/mol) |
| --- | --- | --- |
| 1 | C1-C2-C3-C4 97°; N7-C8-C9-O10 -177°; C8-C9-N11-C12 -179°; C9-N11-C12-C13 178°; hydrogen bond N11-H···N7 2.03 Å | 0.00 |
| 2 | C1-C2-C3-C4 0°; N7-C8-C9-O10 180°; C8-C9-N11-C12 180°; C9-N11-C12-C13 0°; hydrogen bond N11-H···N7 2.03 Å | 1.03 |